## Computed bonds broken and formed (gas phase, 298.15 K, bond dissociation enthalpies in kcal/mol, ±0.6 kcal/mol)

COC(=O)c1nccc(Cc2ccccc2)n1 + ClCl (chlorine) → COC(=O)c1nccc(C(Cl)c2ccccc2)n1 + Cl (hydrogen chloride); broken C-H in COC(=O)c1nccc(Cc2ccccc2)n1 84.7, Cl-Cl in ClCl (chlorine) 57.8; formed C-Cl in COC(=O)c1nccc(C(Cl)c2ccccc2)n1 66.5, H-Cl in Cl (hydrogen chloride) 103.0; ΔH 142.5 - 169.5 = -27.0 kcal/mol

COC(=O)c1nccc(Cl)n1 + Br (hydrogen bromide) → COC(=O)c1nc(Cl)cc(Br)n1 + [H][H] (hydrogen); broken C-H in COC(=O)c1nccc(Cl)n1 107.6, Br-H in Br (hydrogen bromide) 87.2; formed C-Br in COC(=O)c1nc(Cl)cc(Br)n1 76.6, H-H in [H][H] (hydrogen) 104.1; ΔH 194.8 - 180.7 = 14.1 kcal/mol